**Enthalpies of isomers, computed (gas phase, 298.15 K)**

**C15H23N3O2S (±0.3 kcal/mol)**

| isomer | relative enthalpy (kcal/mol) |
| --- | --- |
| CC(C)(C)[C@H]1SC[C@@H]2[C@H](O)[C@H](C(=O)Nc3ccn[nH]3)C[C@H]21 | 8.7 |
| CC(C)(C)[C@H]1SC[C@@H]2[C@H](O)[C@@H](C(=O)Nc3ccn[nH]3)C[C@H]21 | 8.5 |
| CC(C)(C)[C@H]1SC[C@H]2[C@@H](O)[C@@H](C(=O)Nc3ccn[nH]3)C[C@H]21 | 4.5 |
| CC(C)(C)[C@H]1SC[C@@H]2[C@H](O)[C@@H](C(=O)Nc3ccn[nH]3)C[C@@H]21 | 0.0 |

**C6H7N3OS (±0.5 kcal/mol)**

| isomer | relative enthalpy (kcal/mol) |
| --- | --- |
| CSc1cnncc1C(N)=O | 44.1 |
| O=C(NS)Nc1ccncc1 | 21.3 |
| CC(=O)Nc1cnc(S)nc1 | 20.0 |
| C1C[C@H]2Sc3nn[nH]c3[C@H]2O1 | 65.3 |
| NC(=O)Nc1cccc(S)n1 | 0.0 |
| CSc1ccnc(C(N)=O)n1 | 14.2 |

**C10H13F3O (±0.2 kcal/mol)**

| isomer | relative enthalpy (kcal/mol) |
| --- | --- |
| C=C(C)[C@H]1CCC=C[C@@H]1OC(F)(F)F | 0.0 |
| C=C(C)[C@H]1CCC=C[C@H]1OC(F)(F)F | 0.7 |

**C11H13N5O3S (±0.9 kcal/mol)**

| isomer | relative enthalpy (kcal/mol) |
| --- | --- |
| CC(=O)[C@H](Cc1ccccn1)c1nc(S(N)(=O)=O)n[nH]1 | 2.0 |
| Cc1ccc(C(=O)Nc2nnc(S(N)(=O)=O)n2C)cc1 | 0.0 |
| COC(=O)[C@H](NNCO)Sc1ccnc2nnccc12 | 48.5 |

**C13H18BClN2O4 (±0.3 kcal/mol)**

| isomer | relative enthalpy (kcal/mol) |
| --- | --- |
| CN[C@H]1C[C@H](OC(=O)c2cc(B(O)O)ccc2Cl)CCN1 | 1.4 |
| CN[C@H]1C[C@@H](OC(=O)c2cc(B(O)O)ccc2Cl)CCN1 | 0.0 |

**C15H14 (±0.2 kcal/mol)**

| isomer | relative enthalpy (kcal/mol) |
| --- | --- |
| C/C=C/c1cccc(-c2ccccc2)c1 | 0.0 |
| C/C=C\c1cccc(-c2ccccc2)c1 | 1.7 |

**C12H14O4S (±0.7 kcal/mol)**

| isomer | relative enthalpy (kcal/mol) |
| --- | --- |
| COc1ccc(C(=O)/C=C\[C@H](O)[S@](C)=O)cc1 | 43.2 |
| CS(=O)(=O)c1cccc(C(=O)OCC2CC2)c1 | 25.4 |
| COc1ccc(CC(=O)/C=C(\O)[S@](C)=O)cc1 | 37.8 |
| C=CO[C@H](/C=C/S(C)(=O)=O)Oc1ccccc1 | 56.3 |
| O=Cc1cc(S[C@H](C=O)C2CCCC2)oc1O | 25.7 |
| CS(=O)(=O)C(=O)/C=C/[C@H](O)Cc1ccccc1 | 30.7 |
| CS(=O)(=O)[C@H]1C[C@H](Cc2ccccc2)OC1=O | 0.0 |
| CS(=O)(=O)[C@H]1COC(=O)[C@@H]1Cc1ccccc1 | 2.4 |

**C9H13NO2S (±0.2 kcal/mol)**

| isomer | relative enthalpy (kcal/mol) |
| --- | --- |
| C#CC[C@H](C=C)N/C=C\S(C)(=O)=O | 0.0 |
| C#CC[C@H](C=C)N/C=C/S(C)(=O)=O | 0.9 |